# Effects of one substituent, computed (gas phase)

## Length of the C-C bond

substituent: molecule, length of the C-C bond (Å)
methoxycarbonyl: C#CCC(OC)(OC)C(=O)OC, 1.531
H: C#CCC(OC)OC, 1.526
4-cyanophenyl: C#CCC(OC)(OC)c1ccc(C#N)cc1, 1.538
methyl: C#CCC(C)(OC)OC, 1.535
vinyl: C#CCC(C=C)(OC)OC, 1.538
bromo: C#CCC(Br)(OC)OC, 1.525
difluoromethyl: C#CCC(OC)(OC)C(F)F, 1.535
propargyl: C#CCC(CC#C)(OC)OC, 1.532

trifluoromethyl: O=C(CC(F)(F)F)OO, 1.504
dimethylphosphino: CP(C)CC(=O)OO, 1.486
acetamido: CC(=O)NCC(=O)OO, 1.502
silyl: O=C(C[SiH3])OO, 1.487
hydroxy: O=C(CO)OO, 1.507
methylsulfonyl: CS(=O)(=O)CC(=O)OO, 1.498
2-furyl: O=C(Cc1ccco1)OO, 1.509
isopropyl: CC(C)CC(=O)OO, 1.497
allyl: C=CCCC(=O)OO, 1.499
hydroxymethyl: O=C(CCO)OO, 1.498
2-thienyl: O=C(Cc1cccs1)OO, 1.505
dimethylamino: CN(C)CC(=O)OO, 1.522
cyclopropyl: O=C(CC1CC1)OO, 1.500
carboxymethyl: O=C(O)CCC(=O)OO, 1.501
trimethylsilyl: C[Si](C)(C)CC(=O)OO, 1.481
propargyl: C#CCCC(=O)OO, 1.501
carboxy: O=C(O)CC(=O)OO, 1.500
trifluoromethoxy: O=C(COC(F)(F)F)OO, 1.514
tert-butyl: CC(C)(C)CC(=O)OO, 1.497
difluoromethyl: O=C(CC(F)F)OO, 1.500
acetyl: CC(=O)CC(=O)OO, 1.501
2-oxopropyl: CC(=O)CCC(=O)OO, 1.501
formyl: O=CCC(=O)OO, 1.498
4-cyanophenyl: N#Cc1ccc(CC(=O)OO)cc1, 1.505
4-chlorophenyl: O=C(Cc1ccc(Cl)cc1)OO, 1.503
dihydroxyboryl: O=C(CB(O)O)OO, 1.488
methoxycarbonyl: COC(=O)CC(=O)OO, 1.500
4-methylphenyl: Cc1ccc(CC(=O)OO)cc1, 1.503
carbamoyl: NC(=O)CC(=O)OO, 1.498
fluoromethyl: O=C(CCF)OO, 1.502
4-pyridyl: O=C(Cc1ccncc1)OO, 1.504
cyano: N#CCC(=O)OO, 1.511
nitro: O=C(C[N+](=O)[O-])OO, 1.510
aminomethyl: NCCC(=O)OO, 1.501
methyl: CCC(=O)OO, 1.500
chloro: O=C(CCl)OO, 1.504
4-(trifluoromethyl)phenyl: O=C(Cc1ccc(C(F)(F)F)cc1)OO, 1.504
isopropenyl: C=C(C)CC(=O)OO, 1.502
amino: NCC(=O)OO, 1.515
H: peracetic acid (CC(=O)OO), 1.494

## Length of the C:C bond

substituent: molecule, length of the C:C bond (Å)
isopropyl: CC(C)c1nc(C=O)cs1, 1.367
bromo: O=Cc1csc(Br)n1, 1.367
mercapto: O=Cc1csc(S)n1, 1.364
hydroxymethyl: O=Cc1csc(CO)n1, 1.365
dimethylamino: CN(C)c1nc(C=O)cs1, 1.362
fluoro: O=Cc1csc(F)n1, 1.364
nitro: O=Cc1csc([N+](=O)[O-])n1, 1.372
acetamido: CC(=O)Nc1nc(C=O)cs1, 1.363
amino: Nc1nc(C=O)cs1, 1.362
phenyl: O=Cc1csc(-c2ccccc2)n1, 1.367
acetyl: CC(=O)c1nc(C=O)cs1, 1.373
methylsulfonyl: CS(=O)(=O)c1nc(C=O)cs1, 1.372
benzyl: O=Cc1csc(Cc2ccccc2)n1, 1.366
aminomethyl: NCc1nc(C=O)cs1, 1.365
ethynyl: C#Cc1nc(C=O)cs1, 1.370
methoxy: COc1nc(C=O)cs1, 1.362
carboxy: O=Cc1csc(C(=O)O)n1, 1.372
formyl: O=Cc1csc(C=O)n1, 1.374
cyclopropyl: O=Cc1csc(C2CC2)n1, 1.366
carbamoyl: NC(=O)c1nc(C=O)cs1, 1.372
methylthio: CSc1nc(C=O)cs1, 1.363
vinyl: C=Cc1nc(C=O)cs1, 1.367
cyano: N#Cc1nc(C=O)cs1, 1.371
methyl: Cc1nc(C=O)cs1, 1.365
chloro: O=Cc1csc(Cl)n1, 1.366
tert-butyl: CC(C)(C)c1nc(C=O)cs1, 1.365
ethyl: CCc1nc(C=O)cs1, 1.367
H: O=Cc1cscn1, 1.368
trifluoromethyl: O=Cc1csc(C(F)(F)F)n1, 1.369
methoxycarbonyl: COC(=O)c1nc(C=O)cs1, 1.373
hydroxy: O=Cc1csc(O)n1, 1.362
acetoxy: CC(=O)Oc1nc(C=O)cs1, 1.366